Conformers, computed (gas phase, atoms numbered as in the SMILES, hydrogens last, machine-learned potential, ±0.4 kJ/mol)

**CC(=O)[C@H](Br)CCCO**

| conformer | shape | energy above the lowest (kJ/mol) |
| --- | --- | --- |
| 1 | C1-C2-C4-Br5 -80°; C2-C4-C6-C7 -80°; C4-C6-C7-C8 65°; C6-C7-C8-O9 60°; C7-C8-O9-H20 -77°; hydrogen bond O9-H···O3 1.99 Å | 0.0 |
| 2 | C1-C2-C4-Br5 -78°; C2-C4-C6-C7 -68°; C4-C6-C7-C8 -177°; C6-C7-C8-O9 64°; C7-C8-O9-H20 -176° | 6.1 |
| 3 | C1-C2-C4-Br5 -74°; C2-C4-C6-C7 179°; C4-C6-C7-C8 50°; C6-C7-C8-O9 50°; C7-C8-O9-H20 65° | 6.4 |
| 4 | C1-C2-C4-Br5 72°; C2-C4-C6-C7 -172°; C4-C6-C7-C8 179°; C6-C7-C8-O9 -61°; C7-C8-O9-H20 -180° | 7.7 |
| 5 | C1-C2-C4-Br5 -79°; C2-C4-C6-C7 -63°; C4-C6-C7-C8 -51°; C6-C7-C8-O9 -52°; C7-C8-O9-H20 -174° | 8.1 |

**CC(=O)[C@H](Br)CCl**

| conformer | shape | energy above the lowest (kJ/mol) |
| --- | --- | --- |
| 1 | C1-C2-C4-Br5 -85°; C2-C4-C6-Cl7 -71° | 0.0 |
| 2 | C1-C2-C4-Br5 77°; C2-C4-C6-Cl7 -61° | 2.4 |
| 3 | C1-C2-C4-Br5 -72°; C2-C4-C6-Cl7 -173° | 5.5 |
| 4 | C1-C2-C4-Br5 15°; C2-C4-C6-Cl7 61° | 7.7 |

**CC(=O)[C@H](Br)COC(F)(F)F**

| conformer | shape | energy above the lowest (kJ/mol) |
| --- | --- | --- |
| 1 | C1-C2-C4-Br5 -84°; C2-C4-C6-O7 -71°; C4-C6-O7-C8 174°; C6-O7-C8-F9 179° | 0.0 |
| 2 | C1-C2-C4-Br5 -83°; C2-C4-C6-O7 -68°; C4-C6-O7-C8 -101°; C6-O7-C8-F9 57° | 0.5 |
| 3 | C1-C2-C4-Br5 -69°; C2-C4-C6-O7 -172°; C4-C6-O7-C8 -175°; C6-O7-C8-F9 -179° | 1.7 |
| 4 | C1-C2-C4-Br5 76°; C2-C4-C6-O7 -59°; C4-C6-O7-C8 176°; C6-O7-C8-F9 179° | 2.5 |
| 5 | C1-C2-C4-Br5 -72°; C2-C4-C6-O7 -178°; C4-C6-O7-C8 97°; C6-O7-C8-F9 64° | 3.4 |

**CC(=O)[C@H](Br)Cc1ccc(C(F)(F)F)cc1**

| conformer | shape | energy above the lowest (kJ/mol) |
| --- | --- | --- |
| 1 | C1-C2-C4-Br5 -82°; C2-C4-C6-C7 -71°; C4-C6-C7-C8 -81°; C9-C10-C11-F12 -43° | 0.0 |
| 2 | C1-C2-C4-Br5 -74°; C2-C4-C6-C7 -174°; C4-C6-C7-C8 -102°; C9-C10-C11-F12 -114° | 4.1 |
| 3 | C1-C2-C4-Br5 22°; C2-C4-C6-C7 56°; C4-C6-C7-C8 -90°; C9-C10-C11-F12 -29° | 4.8 |
| 4 | C1-C2-C4-Br5 -37°; C2-C4-C6-C7 71°; C4-C6-C7-C8 -86°; C9-C10-C11-F12 152° | 7.3 |